# Calculated length of the C-C bond by substituent (isolated molecules)

substituent: molecule; length of the C-C bond (Å)
cyclopropyl: N#CCNC(=O)CC1CC1; 1.517
hydroperoxy: N#CCNC(=O)COO; 1.518
hydroxy: N#CCNC(=O)CO; 1.514
aminomethyl: N#CCNC(=O)CCN; 1.517
fluoro: N#CCNC(=O)CF; 1.512
ethyl: CCCC(=O)NCC#N; 1.511
trifluoromethyl: N#CCNC(=O)CC(F)(F)F; 1.520
H: CC(=O)NCC#N; 1.506
benzyl: N#CCNC(=O)CCc1ccccc1; 1.510
amino: N#CCNC(=O)CN; 1.520
cyano: N#CCNC(=O)CC#N; 1.527
methylsulfonyl: CS(=O)(=O)CC(=O)NCC#N; 1.517